Conformers (calculated, gas phase, atoms numbered as in the SMILES, hydrogens last, ±0.004 eV)

CC/N=C/C=C\CN:

{"conformer": "1", "shape": "C1-C2-N3-C4 119°; N3-C4-C5-C6 179°; C5-C6-C7-N8 126°; C6-C7-N8-H19 -66°", "delta_e_ev": 0.000}
{"conformer": "2", "shape": "C1-C2-N3-C4 119°; N3-C4-C5-C6 -178°; C5-C6-C7-N8 -125°; C6-C7-N8-H19 -175°", "delta_e_ev": 0.001}
{"conformer": "3", "shape": "C1-C2-N3-C4 -119°; N3-C4-C5-C6 -180°; C5-C6-C7-N8 -115°; C6-C7-N8-H19 54°", "delta_e_ev": 0.001}
{"conformer": "4", "shape": "C1-C2-N3-C4 -118°; N3-C4-C5-C6 -180°; C5-C6-C7-N8 118°; C6-C7-N8-H19 -54°", "delta_e_ev": 0.001}
{"conformer": "5", "shape": "C1-C2-N3-C4 119°; N3-C4-C5-C6 26°; C5-C6-C7-N8 -81°; C6-C7-N8-H19 62°", "delta_e_ev": 0.022}

CC/N=C\C=C/CN:

{"conformer": "1", "shape": "C1-C2-N3-C4 179°; N3-C4-C5-C6 -180°; C5-C6-C7-N8 -122°; C6-C7-N8-H19 67°", "delta_e_ev": 0.000}
{"conformer": "2", "shape": "C1-C2-N3-C4 91°; N3-C4-C5-C6 176°; C5-C6-C7-N8 121°; C6-C7-N8-H19 174°", "delta_e_ev": 0.002}
{"conformer": "3", "shape": "C1-C2-N3-C4 178°; N3-C4-C5-C6 179°; C5-C6-C7-N8 117°; C6-C7-N8-H19 -55°", "delta_e_ev": 0.007}

CC/N=C\C=C\CN:

{"conformer": "1", "shape": "C1-C2-N3-C4 -180°; N3-C4-C5-C6 180°; C5-C6-C7-N8 0°; C6-C7-N8-H19 59°", "delta_e_ev": 0.000}
{"conformer": "2", "shape": "C1-C2-N3-C4 90°; N3-C4-C5-C6 179°; C5-C6-C7-N8 -6°; C6-C7-N8-H19 173°", "delta_e_ev": 0.001}
{"conformer": "3", "shape": "C1-C2-N3-C4 177°; N3-C4-C5-C6 -179°; C5-C6-C7-N8 -4°; C6-C7-N8-H19 -70°", "delta_e_ev": 0.002}
{"conformer": "4", "shape": "C1-C2-N3-C4 -91°; N3-C4-C5-C6 -179°; C5-C6-C7-N8 125°; C6-C7-N8-H19 -68°", "delta_e_ev": 0.011}
{"conformer": "5", "shape": "C1-C2-N3-C4 91°; N3-C4-C5-C6 179°; C5-C6-C7-N8 123°; C6-C7-N8-H19 174°", "delta_e_ev": 0.011}

CC/N=C/C=C/N:

{"conformer": "1", "shape": "C1-C2-N3-C4 121°; N3-C4-C5-C6 -180°; C5-C6-N7-H16 155°", "delta_e_ev": 0.000}
{"conformer": "2", "shape": "C1-C2-N3-C4 -119°; N3-C4-C5-C6 0°; C5-C6-N7-H16 -157°", "delta_e_ev": 0.089}

CC/N=C/C=C\N:

{"conformer": "1", "shape": "C1-C2-N3-C4 -119°; N3-C4-C5-C6 0°; C5-C6-N7-H16 2°; hydrogen bond N7-H···N3 1.97 Å", "delta_e_ev": 0.000}
{"conformer": "2", "shape": "C1-C2-N3-C4 120°; N3-C4-C5-C6 -180°; C5-C6-N7-H16 20°", "delta_e_ev": 0.263}
{"conformer": "3", "shape": "C1-C2-N3-C4 -119°; N3-C4-C5-C6 -180°; C5-C6-N7-H16 20°", "delta_e_ev": 0.264}

CC/N=C\C=C\N:

{"conformer": "1", "shape": "C1-C2-N3-C4 -179°; N3-C4-C5-C6 179°; C5-C6-N7-H16 158°", "delta_e_ev": 0.000}
{"conformer": "2", "shape": "C1-C2-N3-C4 91°; N3-C4-C5-C6 179°; C5-C6-N7-H16 18°", "delta_e_ev": 0.010}
{"conformer": "3", "shape": "C1-C2-N3-C4 121°; N3-C4-C5-C6 180°; C5-C6-N7-H16 18°", "delta_e_ev": 0.024}
{"conformer": "4", "shape": "C1-C2-N3-C4 102°; N3-C4-C5-C6 -34°; C5-C6-N7-H16 -20°", "delta_e_ev": 0.201}